**Electron affinities of radicals, computed (isolated molecules, 298.15 K, machine-learned potential, ±0.6 kcal/mol)**

radical: anion; electron affinity (kcal/mol)
[NH]c1ccc(COCc2ccc(N)cc2)cc1: [NH-]c1ccc(COCc2ccc(N)cc2)cc1; 41.1